Computed positions (Å), relaxed molecules. Atoms in the order of the SMILES, hydrogens last

**CC(C)(C)[C@H](O)/C=C\c1ccc(Cl)cc1**

Positions:
C1 0.986 -0.451 -2.979
C2 0.016 0.476 -2.248
C3 -1.206 0.717 -3.132
C4 0.715 1.800 -1.948
C5 -0.370 -0.192 -0.916
O6 -0.975 -1.475 -1.133
C7 -1.236 0.664 -0.040
C8 -1.218 0.701 1.301
C9 -0.369 -0.069 2.218
C10 0.065 -1.373 1.952
C11 0.874 -2.052 2.856
C12 1.251 -1.429 4.037
Cl13 2.260 -2.272 5.163
C14 0.816 -0.146 4.340
C15 0.003 0.519 3.433
H16 0.525 -1.417 -3.177
H17 1.884 -0.616 -2.384
H18 1.286 -0.007 -3.929
H19 -1.716 -0.220 -3.356
H20 -1.919 1.403 -2.675
H21 -0.893 1.156 -4.080
H22 1.564 1.647 -1.279
H23 1.088 2.244 -2.871
H24 0.041 2.516 -1.477
H25 0.561 -0.408 -0.386
H26 -1.925 -1.349 -1.176
H27 -1.940 1.321 -0.540
H28 -1.883 1.408 1.786
H29 -0.255 -1.874 1.049
H30 1.203 -3.060 2.652
H31 1.108 0.317 5.271
H32 -0.342 1.517 3.664

**COC(=O)CC(=O)CSC**

Positions:
C1 -1.541 -2.891 2.286
O2 -0.563 -1.861 2.084
C3 -0.758 -1.120 0.989
O4 -1.675 -1.278 0.224
C5 0.332 -0.088 0.836
C6 -0.084 1.012 -0.120
O7 -0.345 2.124 0.284
C8 -0.085 0.686 -1.590
S9 1.621 0.775 -2.189
C10 1.888 2.552 -2.063
H11 -1.544 -3.578 1.444
H12 -1.242 -3.397 3.197
H13 -2.530 -2.453 2.395
H14 1.219 -0.596 0.454
H15 0.571 0.341 1.805
H16 -0.426 -0.332 -1.766
H17 -0.713 1.390 -2.130
H18 1.716 2.905 -1.049
H19 2.926 2.728 -2.338
H20 1.236 3.083 -2.753

**CS(=O)(=O)C/C(O)=C/C=O**

Positions:
C1 0.003 2.373 -0.309
S2 0.654 1.168 -1.418
O3 0.466 1.634 -2.758
O4 1.955 0.785 -0.959
C5 -0.429 -0.251 -1.229
C6 -0.460 -0.799 0.155
O7 -1.369 -0.219 0.932
C8 0.371 -1.778 0.599
C9 0.286 -2.221 1.965
O10 -0.524 -1.765 2.777
H11 -1.027 2.588 -0.578
H12 0.627 3.253 -0.449
H13 0.078 2.005 0.710
H14 -0.015 -0.967 -1.936
H15 -1.422 0.056 -1.550
H16 -1.285 -0.655 1.822
H17 1.107 -2.201 -0.064
H18 0.982 -3.004 2.289

**C=C[C@H](OC/C=C\C1CC1)N(C)C**

Positions:
C1 0.612 -1.700 2.496
C2 1.052 -0.630 1.838
C3 1.050 -0.482 0.339
O4 0.429 -1.596 -0.298
C5 -0.987 -1.463 -0.403
C6 -1.372 -0.460 -1.445
C7 -1.921 0.738 -1.215
C8 -2.269 1.323 0.090
C9 -2.057 2.810 0.278
C10 -3.445 2.266 0.163
N11 2.384 -0.286 -0.156
C12 3.250 -1.441 0.034
C13 2.386 0.135 -1.548
H14 0.637 -1.739 3.575
H15 0.232 -2.560 1.962
H16 1.443 0.226 2.376
H17 0.489 0.424 0.083
H18 -1.346 -2.453 -0.683
H19 -1.415 -1.217 0.571
H20 -1.144 -0.736 -2.467
H21 -2.132 1.375 -2.070
H22 -2.095 0.714 0.965
H23 -1.656 3.358 -0.561
H24 -1.717 3.142 1.246
H25 -4.056 2.234 1.053
H26 -3.984 2.447 -0.755
H27 2.936 -2.301 -0.568
H28 3.255 -1.733 1.081
H29 4.263 -1.167 -0.255
H30 3.399 0.414 -1.832
H31 2.038 -0.653 -2.226
H32 1.740 1.004 -1.667

**C#CC/C=C\Oc1ccccc1**

Positions:
C1 -0.175 0.401 -4.903
C2 -0.763 0.108 -3.894
C3 -1.466 -0.271 -2.667
C4 -0.746 -1.359 -1.922
C5 -0.466 -1.311 -0.623
O6 -0.893 -0.271 0.161
C7 -0.089 0.087 1.215
C8 1.284 -0.131 1.224
C9 2.029 0.289 2.323
C10 1.416 0.930 3.391
C11 0.041 1.154 3.360
C12 -0.715 0.732 2.277
H13 0.342 0.669 -5.791
H14 -2.472 -0.604 -2.930
H15 -1.577 0.599 -2.022
H16 -0.444 -2.240 -2.469
H17 0.055 -2.104 -0.102
H18 1.769 -0.600 0.381
H19 3.096 0.122 2.333
H20 2.001 1.257 4.238
H21 -0.445 1.655 4.185
H22 -1.783 0.891 2.235

**C/C(O)=C\C(=O)CF**

Positions:
C1 1.972 -0.252 0.871
C2 1.230 -0.336 -0.417
O3 2.040 -0.685 -1.437
C4 -0.089 -0.111 -0.611
C5 -1.007 0.247 0.456
O6 -0.735 0.307 1.645
C7 -2.441 0.569 0.072
F8 -2.660 0.530 -1.292
H9 3.033 -0.152 0.664
H10 1.607 0.574 1.471
H11 1.805 -1.160 1.449
H12 1.522 -0.751 -2.245
H13 -0.498 -0.189 -1.610
H14 -3.099 -0.156 0.549
H15 -2.680 1.566 0.435

**CC(=O)Cc1cc(S(C)(=O)=O)on1**

Positions:
C1 3.059 1.624 2.329
C2 2.020 1.169 1.342
O3 1.513 1.916 0.538
C4 1.653 -0.307 1.409
C5 0.438 -0.652 0.624
C6 0.173 -0.441 -0.759
C7 -1.065 -0.960 -0.909
S8 -2.082 -1.084 -2.341
C9 -3.413 -0.001 -1.950
O10 -1.312 -0.517 -3.403
O11 -2.588 -2.415 -2.420
O12 -1.540 -1.440 0.253
N13 -0.570 -1.234 1.227
H14 3.902 0.934 2.349
H15 3.395 2.624 2.077
H16 2.621 1.630 3.328
H17 2.516 -0.866 1.036
H18 1.514 -0.607 2.448
H19 0.786 0.028 -1.505
H20 -3.022 1.002 -1.807
H21 -3.911 -0.371 -1.057
H22 -4.086 -0.036 -2.805

**FCc1ccc(-c2ccco2)o1**

Positions:
F1 1.517 3.621 -0.734
C2 0.630 3.351 0.305
C3 0.656 1.923 0.668
C4 1.227 1.237 1.692
C5 0.914 -0.140 1.486
C6 0.171 -0.184 0.344
C7 -0.438 -1.264 -0.383
C8 -1.194 -1.312 -1.513
C9 -1.495 -2.694 -1.726
C10 -0.900 -3.370 -0.714
O11 -0.248 -2.514 0.119
O12 0.000 1.063 -0.165
H13 0.926 3.952 1.161
H14 -0.361 3.650 -0.035
H15 1.806 1.666 2.491
H16 1.193 -0.984 2.089
H17 -1.490 -0.468 -2.110
H18 -2.074 -3.122 -2.524
H19 -0.842 -4.410 -0.452